Conformers, calculated (gas phase, atoms numbered as in the SMILES, hydrogens last, ±0.1 kcal/mol)

O=C(N[C@]12CCN[C@]13NC[C@H]3NCO2)c1ccns1:

conformer	shape	relative energy (kcal/mol)
1	O1-C2-N3-C4 -8°; C2-N3-C4-C5 -50°; O1-C2-C15-C16 -179°; N3 on C4 axial; C5 on C4 equatorial; N7 on C8 axial; N9 on C8 equatorial; C10 on C11 equatorial	0.00
2	O1-C2-N3-C4 -2°; C2-N3-C4-C5 -53°; O1-C2-C15-C16 14°; N3 on C4 axial; C5 on C4 equatorial; N7 on C8 axial; N9 on C8 equatorial; C10 on C11 equatorial	0.13
3	O1-C2-N3-C4 4°; C2-N3-C4-C5 -55°; O1-C2-C15-C16 178°	1.63
4	O1-C2-N3-C4 4°; C2-N3-C4-C5 -55°; O1-C2-C15-C16 -3°	2.07
5	O1-C2-N3-C4 -12°; C2-N3-C4-C5 62°; O1-C2-C15-C16 -178°	2.15

O=C(N[C@]12CCN[C@H]1CCCO2)c1cnncn1:

conformer	shape	relative energy (kcal/mol)
1	O1-C2-N3-C4 1°; C2-N3-C4-C5 53°; O1-C2-C13-C14 2°	0.00
2	O1-C2-N3-C4 5°; C2-N3-C4-C5 -58°; O1-C2-C13-C14 3°	1.15
3	O1-C2-N3-C4 8°; C2-N3-C4-C5 -50°; O1-C2-C13-C14 2°	1.52
4	O1-C2-N3-C4 0°; C2-N3-C4-C5 154°; O1-C2-C13-C14 -2°; hydrogen bond N3-H···N18 2.17 Å	1.71
5	O1-C2-N3-C4 -12°; C2-N3-C4-C5 163°; O1-C2-C13-C14 -3°	2.32

O=C(N[C@]12CCN[C@H]1CCNC2)[C@@H]1CS1:

conformer	shape	relative energy (kcal/mol)
1	O1-C2-N3-C4 -6°; C2-N3-C4-C5 54°; O1-C2-C13-C14 -119°; N3 on C4 axial; C5 on C4 equatorial; N7 on C8 axial	0.00
2	O1-C2-N3-C4 15°; C2-N3-C4-C5 -63°; O1-C2-C13-C14 -111°; N3 on C4 axial; C5 on C4 equatorial; N7 on C8 axial	0.36
3	O1-C2-N3-C4 -6°; C2-N3-C4-C5 -66°; O1-C2-C13-C14 -120°; N3 on C4 equatorial; C5 on C4 axial; N7 on C8 equatorial	1.19
4	O1-C2-N3-C4 4°; C2-N3-C4-C5 -63°; O1-C2-C13-C14 -112°; N3 on C4 equatorial; C5 on C4 axial; N7 on C8 equatorial	1.87
5	O1-C2-N3-C4 16°; C2-N3-C4-C5 164°; O1-C2-C13-C14 -111°; N3 on C4 equatorial; C5 on C4 axial; N7 on C8 equatorial	2.08

O=C(N[C@]12CCN[C@@H]1CCNC2)[C@@H]1CS1:

conformer	shape	relative energy (kcal/mol)
1	O1-C2-N3-C4 -7°; C2-N3-C4-C5 -68°; O1-C2-C13-C14 -119°; N3 on C4 axial; C5 on C4 equatorial; N7 on C8 equatorial	0.00
2	O1-C2-N3-C4 7°; C2-N3-C4-C5 -75°; O1-C2-C13-C14 -112°; N3 on C4 axial; C5 on C4 equatorial; N7 on C8 equatorial	0.35
3	O1-C2-N3-C4 -7°; C2-N3-C4-C5 -70°; O1-C2-C13-C14 4°; N3 on C4 axial; C5 on C4 equatorial; N7 on C8 equatorial	1.19

O=C(N[C@]12CCN[C@H]1CCO2)N1CCCNC1:

conformer	shape	relative energy (kcal/mol)
1	O1-C2-N3-C4 -10°; C2-N3-C4-C5 172°; O1-C2-N12-C13 -8°	0.00
2	O1-C2-N3-C4 8°; C2-N3-C4-C5 61°; O1-C2-N12-C13 180°	1.02
3	O1-C2-N3-C4 14°; C2-N3-C4-C5 -57°; O1-C2-N12-C13 8°	1.63
4	O1-C2-N3-C4 -2°; C2-N3-C4-C5 -50°; O1-C2-N12-C13 173°	2.79
5	O1-C2-N3-C4 -120°; C2-N3-C4-C5 160°; O1-C2-N12-C13 -135°	3.20

O=C(N[C@]12CCN[C@@H]1CSC2)C1CCCCC1:

conformer	shape	relative energy (kcal/mol)
1	O1-C2-N3-C4 0°; C2-N3-C4-C5 32°; O1-C2-C12-C13 -64°; C2 on C12 equatorial	0.00
2	O1-C2-N3-C4 10°; C2-N3-C4-C5 -71°; O1-C2-C12-C13 176°; C2 on C12 equatorial	1.32
3	O1-C2-N3-C4 13°; C2-N3-C4-C5 -73°; O1-C2-C12-C13 5°; C2 on C12 axial	1.79
4	O1-C2-N3-C4 -3°; C2-N3-C4-C5 -73°; O1-C2-C12-C13 -85°	4.40
5	O1-C2-N3-C4 -10°; C2-N3-C4-C5 -68°; O1-C2-C12-C13 81°	4.53